**Computed bond lengths and angles (isolated molecules, atoms numbered as in the SMILES, hydrogens last)**

**C[Si](C)(C)NC(=O)Nc1ccc(Cl)cc1**

| bond | length (Å) |
| --- | --- |
| C1-Si2 | 1.864 |
| Si2-C3 | 1.856 |
| Si2-C4 | 1.856 |
| Si2-N5 | 1.763 |
| N5-C6 | 1.372 |
| C6=O7 | 1.220 |
| C6-N8 | 1.378 |
| N8-C9 | 1.402 |
| C9:C10 | 1.397 |
| C10:C11 | 1.386 |
| C11:C12 | 1.388 |
| C12-Cl13 | 1.732 |
| C12:C14 | 1.386 |
| C14:C15 | 1.391 |
| C15:C9 | 1.396 |

| angle | value (degrees) |
| --- | --- |
| C1-Si2-C3 | 110.9 |
| C1-Si2-C4 | 110.9 |
| C1-Si2-N5 | 103.2 |
| C3-Si2-C4 | 111.3 |
| C3-Si2-N5 | 110.1 |
| C4-Si2-N5 | 110.1 |
| Si2-N5-C6 | 121.4 |
| N5-C6-O7 | 121.4 |
| N5-C6-N8 | 114.9 |
| O7-C6-N8 | 123.7 |
| C6-N8-C9 | 127.9 |
| N8-C9-C10 | 117.0 |
| N8-C9-C15 | 123.7 |
| C10-C9-C15 | 119.3 |

**Cc1ccc(NC(=O)NC=O)cc1**

| bond | length (Å) |
| --- | --- |
| C1-C2 | 1.502 |
| C2:C3 | 1.392 |
| C3:C4 | 1.391 |
| C4:C5 | 1.393 |
| C5-N6 | 1.408 |
| N6-C7 | 1.349 |
| C7=O8 | 1.212 |
| C7-N9 | 1.421 |
| N9-C10 | 1.363 |
| C10=O11 | 1.215 |
| C5:C12 | 1.395 |
| C12:C13 | 1.386 |
| C13:C2 | 1.395 |

| angle | value (degrees) |
| --- | --- |
| C1-C2-C3 | 121.2 |
| C1-C2-C13 | 121.0 |
| C3-C2-C13 | 117.7 |
| C2-C3-C4 | 122.2 |
| C3-C4-C5 | 119.1 |
| C4-C5-N6 | 124.0 |
| C4-C5-C12 | 119.5 |
| N6-C5-C12 | 116.5 |
| C5-N6-C7 | 127.1 |
| N6-C7-O8 | 128.0 |
| N6-C7-N9 | 113.7 |
| O8-C7-N9 | 118.3 |
| C7-N9-C10 | 129.7 |
| N9-C10-O11 | 125.7 |